Isomers, calculated (isolated molecules, 298.15 K):

C11H11ClO2 (±0.01 eV)

isomer: enthalpy above the lowest of these (eV)
C[C@H](O)/C=C/C(=O)c1ccc(Cl)cc1: 0.008
C[C@H](O)/C=C\C(=O)c1ccc(Cl)cc1: 0.000

C6H11NO4 (±0.009 eV)

CC(=O)OC[C@](N)(O)[C@H]1CO1: 0.076
CC(=O)OC[C@](N)(O)[C@@H]1CO1: 0.000

C14H24N4 (±0.012 eV)

c1n[nH]c(CCCN2CC[C@H]3CCCC[C@H]3C2)n1: 0.225
c1n[nH]c(CCCN2CC[C@H]3CCCC[C@@H]3C2)n1: 0.000

C15H26N2O2S2 (±0.013 eV)

O=S(=O)([C@H]1CCN[C@H]2CCCC[C@H]2C1)[C@H]1CN[C@@H]2SC[C@H]12: 0.271
O=S(=O)([C@H]1CCN[C@H]2CCCC[C@H]2C1)[C@H]1CN[C@H]2SC[C@H]21: 0.048
O=S(=O)([C@H]1CCN[C@H]2CCCC[C@H]2C1)[C@@H]1CN[C@H]2SC[C@H]21: 0.017
O=S(=O)([C@H]1CCN[C@H]2CCCC[C@@H]2C1)[C@H]1CN[C@@H]2SC[C@H]12: 0.000

C10H16N2OS2 (±0.03 eV)

O=C(N[C@H]1CCSC1)[C@H]1C[C@H]2NC[C@H]2S1: 0.126
CSc1nc(C[C@H]2OCC[C@@H](C)S2)c[nH]1: 0.000

C6H11NO (±0.016 eV)

CC#C[C@H](N)COC: 1.599
CC#C[C@H](O)CCN: 1.092
N[C@H](CC=O)C1CC1: 0.536
C=C(C)[C@H](N)CC=O: 0.131
C=CC[C@H](N)C(C)=O: 0.000

C11H20ClN3O4 (±0.013 eV)

COC(=O)CN(CN)[C@]1([N+](=O)[O-])C[C@]1(Cl)C(C)(C)C: 0.012
COC(=O)CN(CN)[C@]1([N+](=O)[O-])C[C@@]1(Cl)C(C)(C)C: 0.000

C7H6F6O2 (±0.011 eV)

C=C(CO/C=C\C(F)(F)F)OC(F)(F)F: 0.094
C=C(CO/C=C/C(F)(F)F)OC(F)(F)F: 0.000